Dissociation curves, calculated (isolated molecules, molecules kept rigid in the shapes that they have in contact, zero with the same shapes far apart, machine-learned potential, ±0.1 kcal/mol):

**pyrrole (c1cc[nH]c1) and dimethyl disulfide (CSSC), N···S**

distance (Å)  energy (kcal/mol)
3.08          -3.0
3.28          -4.9
3.48          -5.3
3.68          -5.1
3.88          -4.5
4.18          -3.6
4.48          -2.8
4.98          -1.7
5.48          -1.1
6.48          -0.5
7.48          -0.2
9.48          -0.1

**S=C(S)CCl and methane (C), Cl···C**

distance (Å)  energy (kcal/mol)
3.57          -0.8
3.77          -1.5
3.97          -1.7
4.17          -1.6
4.37          -1.4
4.67          -1.1
4.97          -0.8
5.47          -0.4
5.97          -0.3
6.97          -0.1
7.97          0.0
9.97          0.0

**FC[C@@H]1CCO1 and tetrahydrofuran (C1CCOC1), O···C**

distance (Å)  energy (kcal/mol)
2.77          -3.1
2.97          -5.0
3.17          -5.5
3.37          -5.2
3.57          -4.7
3.87          -3.7
4.17          -2.9
4.67          -1.8
5.17          -1.2
6.17          -0.5
7.17          -0.3
9.17          -0.1

**CSCSC and dimethylamine (CNC), S···C**

distance (Å)  energy (kcal/mol)
3.41          -2.5
3.61          -4.7
3.81          -5.2
4.01          -4.9
4.21          -4.4
4.51          -3.4
4.81          -2.5
5.31          -1.5
5.81          -0.9
6.81          -0.3
7.81          -0.1
9.81          0.0